Computed positions (Å), a relaxed molecule. Atoms in no particular order

15
C6H8Si
C 0.754 -0.885 -0.643
H 1.500 2.139 -2.086
H -1.600 -2.312 2.235
Si -1.213 -1.060 1.553
H -2.428 -0.474 0.958
C -0.856 2.132 0.488
C 0.727 0.553 -0.913
H 0.248 -2.641 0.277
H 1.442 -1.427 -1.284
H -0.660 -0.144 2.566
H 2.161 0.445 -2.457
C -0.134 1.405 -0.149
H -1.497 2.760 1.056
C 1.508 1.081 -1.876
C 0.048 -1.573 0.273

Bonds of each atom but hydrogen, with their lengths:
C1: C7 1.463, H9 1.085, C15 1.346
Si4: H3 1.477, H5 1.474, H10 1.473, C15 1.869
C6: C12 1.206, H13 1.062
C7: C1 1.463, C12 1.432, C14 1.348
C12: C6 1.206, C7 1.432
C14: H2 1.079, C7 1.348, H11 1.081
C15: C1 1.346, Si4 1.869, H8 1.087

Double bonds: C1=C15, C7=C14
Triple bond: C6#C12

SMILES: C#CC(=C)/C=C\[SiH3]

Atoms in the order of the SMILES: C6, C12, C7, C14, C1, C15, Si4